Bonds broken and formed, calculated (isolated molecules, 298.15 K, bond dissociation enthalpies in kJ/mol, machine-learned potential, ±3 kJ/mol)

C=Cc1cc2cccc(C(C)C)c2[nH]1 + chlorine (ClCl) → chloromethane (CCl) + C=Cc1cc2cccc(C(C)Cl)c2[nH]1: ΔH -99.7 kJ/mol
  broken: C-C in C=Cc1cc2cccc(C(C)C)c2[nH]1 314.1, Cl-Cl in chlorine (ClCl) 242.0
  formed: C-Cl in chloromethane (CCl) 349.7, C-Cl in C=Cc1cc2cccc(C(C)Cl)c2[nH]1 306.1